Computed conformers (isolated molecules, atoms numbered as in the SMILES, hydrogens last, machine-learned potential, ±0.1 kcal/mol)

c1nc(OC[C@@]23CCCC[C@@H]2CCO3)co1

conformer  shape                                                                                                             ΔE (kcal/mol)
1          N2-C3-O4-C5 7°; C3-O4-C5-C6 -110°; O4-C5-C6-C7 -62°; C5 on C6 equatorial; O14 on C6 axial; C12 on C11 equatorial  0.00
2          N2-C3-O4-C5 28°; C3-O4-C5-C6 87°; O4-C5-C6-C7 56°; C5 on C6 equatorial; O14 on C6 axial; C12 on C11 equatorial    0.25
3          N2-C3-O4-C5 -5°; C3-O4-C5-C6 110°; O4-C5-C6-C7 -70°; C5 on C6 equatorial; O14 on C6 axial; C12 on C11 equatorial  0.97
4          N2-C3-O4-C5 178°; C3-O4-C5-C6 -180°; O4-C5-C6-C7 -66°; C5 on C6 axial; O14 on C6 equatorial; C12 on C11 axial     1.17
5          N2-C3-O4-C5 -10°; C3-O4-C5-C6 -180°; O4-C5-C6-C7 -175°; C5 on C6 axial; O14 on C6 equatorial; C12 on C11 axial    1.38

c1nc(OC[C@@H]2CC[C@@H]3O[C@@H]4CCC[C@@H]4C[C@@H]23)c[nH]1

conformer  shape                                                                                                                                     ΔE (kcal/mol)
1          N2-C3-O4-C5 23°; C3-O4-C5-C6 93°; O4-C5-C6-C7 59°; C8 on C9 equatorial; C12 on C11 equatorial; C14 on C15 axial; C6 on C17 equatorial     0.00
2          N2-C3-O4-C5 9°; C3-O4-C5-C6 75°; O4-C5-C6-C7 177°; C8 on C9 equatorial; C12 on C11 equatorial; C14 on C15 axial; C6 on C17 equatorial     0.65
3          N2-C3-O4-C5 0°; C3-O4-C5-C6 -179°; O4-C5-C6-C7 -177°; C8 on C9 equatorial; C12 on C11 equatorial; C14 on C15 axial; C6 on C17 equatorial  0.95
4          N2-C3-O4-C5 -10°; C3-O4-C5-C6 -76°; O4-C5-C6-C7 -60°; C8 on C9 equatorial; C12 on C11 equatorial; C14 on C15 axial; C6 on C17 equatorial  1.05
5          N2-C3-O4-C5 0°; C3-O4-C5-C6 179°; O4-C5-C6-C7 -64°; C8 on C9 equatorial; C12 on C11 equatorial; C14 on C15 axial; C6 on C17 equatorial    1.05

c1nc(OC[C@@H]2CC[C@@H]3O[C@@H]4CCC[C@H]4C[C@H]23)c[nH]1

conformer  shape                                                                                                                                       ΔE (kcal/mol)
1          N2-C3-O4-C5 177°; C3-O4-C5-C6 -172°; O4-C5-C6-C7 -171°; C8 on C9 equatorial; C12 on C11 equatorial; C14 on C15 equatorial; C6 on C17 axial  0.00
2          N2-C3-O4-C5 -7°; C3-O4-C5-C6 -79°; O4-C5-C6-C7 -63°; C8 on C9 equatorial; C12 on C11 equatorial; C14 on C15 equatorial; C6 on C17 axial     0.12
3          N2-C3-O4-C5 1°; C3-O4-C5-C6 180°; O4-C5-C6-C7 -65°; C8 on C9 equatorial; C12 on C11 equatorial; C14 on C15 equatorial; C6 on C17 axial      0.13
4          N2-C3-O4-C5 -177°; C3-O4-C5-C6 78°; O4-C5-C6-C7 -173°; C8 on C9 equatorial; C12 on C11 equatorial; C14 on C15 equatorial; C6 on C17 axial   1.77
5          N2-C3-O4-C5 2°; C3-O4-C5-C6 -180°; O4-C5-C6-C7 -179°                                                                                        5.43

c1nc(OC[C@@H]2CC[C@@H]3O[C@H]4CCC[C@H]4C[C@@H]23)c[nH]1

conformer  shape                                                                                                                                     ΔE (kcal/mol)
1          N2-C3-O4-C5 10°; C3-O4-C5-C6 75°; O4-C5-C6-C7 177°; C8 on C9 equatorial; C12 on C11 axial; C14 on C15 equatorial; C6 on C17 equatorial    0.00
2          N2-C3-O4-C5 8°; C3-O4-C5-C6 96°; O4-C5-C6-C7 57°; C8 on C9 equatorial; C12 on C11 axial; C14 on C15 equatorial; C6 on C17 equatorial      0.12
3          N2-C3-O4-C5 3°; C3-O4-C5-C6 -179°; O4-C5-C6-C7 -175°; C8 on C9 equatorial; C12 on C11 axial; C14 on C15 equatorial; C6 on C17 equatorial  0.38
4          N2-C3-O4-C5 -2°; C3-O4-C5-C6 180°; O4-C5-C6-C7 61°; C8 on C9 equatorial; C12 on C11 axial; C14 on C15 equatorial; C6 on C17 equatorial    0.45
5          N2-C3-O4-C5 1°; C3-O4-C5-C6 179°; O4-C5-C6-C7 -64°; C8 on C9 equatorial; C12 on C11 axial; C14 on C15 equatorial; C6 on C17 equatorial    0.50

c1nc(OC[C@@H]2CC[C@H]3O[C@@H]4CCC[C@@H]4C[C@@H]23)c[nH]1

conformer  shape                                                                                                                                 ΔE (kcal/mol)
1          N2-C3-O4-C5 -5°; C3-O4-C5-C6 -176°; O4-C5-C6-C7 -176°                                                                                 0.00
2          N2-C3-O4-C5 0°; C3-O4-C5-C6 177°; O4-C5-C6-C7 60°                                                                                     0.23
3          N2-C3-O4-C5 14°; C3-O4-C5-C6 74°; O4-C5-C6-C7 179°; C8 on C9 axial; C12 on C11 equatorial; C14 on C15 axial; C6 on C17 equatorial     0.33
4          N2-C3-O4-C5 -3°; C3-O4-C5-C6 -176°; O4-C5-C6-C7 -175°; C8 on C9 axial; C12 on C11 equatorial; C14 on C15 axial; C6 on C17 equatorial  0.46
5          N2-C3-O4-C5 0°; C3-O4-C5-C6 178°; O4-C5-C6-C7 -65°                                                                                    0.78

c1nc(OC[C@@H]2CCN[C@H]3OCC[C@@H]3C2)cs1

conformer  shape                                                 ΔE (kcal/mol)
1          N2-C3-O4-C5 -5°; C3-O4-C5-C6 -79°; O4-C5-C6-C7 -59°   0.00
2          N2-C3-O4-C5 0°; C3-O4-C5-C6 176°; O4-C5-C6-C7 -64°    0.22
3          N2-C3-O4-C5 16°; C3-O4-C5-C6 72°; O4-C5-C6-C7 176°    0.34
4          N2-C3-O4-C5 3°; C3-O4-C5-C6 -179°; O4-C5-C6-C7 -176°  0.45
5          N2-C3-O4-C5 0°; C3-O4-C5-C6 180°; O4-C5-C6-C7 62°     0.45